Computed enthalpies of isomers (isolated molecules, 298.15 K):

C8H11ClN2O (±0.2 kcal/mol):

isomer,ΔH relative to the lowest isomer listed (kcal/mol)
CO[C@]1(C#N)N[C@H](C)[C@H]1/C=C\Cl,0.0
CO[C@]1(C#N)N[C@H](C)[C@H]1/C=C/Cl,0.0
CO[C@]1(C#N)N[C@H](C)[C@@H]1/C=C\Cl,0.8
CO[C@]1(C#N)N[C@H](C)[C@@H]1/C=C/Cl,1.5

C16H21N3O4 (±0.3 kcal/mol):

isomer,ΔH relative to the lowest isomer listed (kcal/mol)
C=C[C@H]1C[C@@H](CC)[C@H](C(=O)Oc2ncc(COC(C)=O)nn2)C1,0.0
C=C[C@H]1C[C@H](CC)[C@@H](C(=O)Oc2ncc(COC(C)=O)nn2)C1,0.5
C=C[C@H]1C[C@@H](CC)[C@@H](C(=O)Oc2ncc(COC(C)=O)nn2)C1,0.6
C=C[C@H]1C[C@H](CC)[C@H](C(=O)Oc2ncc(COC(C)=O)nn2)C1,0.9

C9H8O4 (±0.2 kcal/mol):

isomer,ΔH relative to the lowest isomer listed (kcal/mol)
O=CC(=O)/C=C/[C@H](O)c1ccco1,0.0
O=CC(=O)/C=C\[C@H](O)c1ccco1,1.3

C14H12S2 (±0.3 kcal/mol):

isomer,ΔH relative to the lowest isomer listed (kcal/mol)
c1csc([C@@H]2C=C[C@H](c3cccs3)C=C2)c1,0.0
c1csc([C@@H]2C=C[C@@H](c3cccs3)C=C2)c1,0.3

C5H6F3NO3 (±0.2 kcal/mol):

isomer,ΔH relative to the lowest isomer listed (kcal/mol)
O=N[C@H](C[C@H]1CO1)OC(F)(F)F,0.0
O=N[C@H](C[C@@H]1CO1)OC(F)(F)F,1.0

C10H18 (±0.2 kcal/mol):

isomer,ΔH relative to the lowest isomer listed (kcal/mol)
C=CC/C=C/CC(C)(C)C,0.0
C=CC/C=C\CC(C)(C)C,1.0

C4H10NOP (±0.17 kcal/mol):

isomer,ΔH relative to the lowest isomer listed (kcal/mol)
CP(C)[C@H]1C[N@]1O,0.0
CP(C)[C@H]1C[N@@]1O,1.6

C9H5N3 (±0.5 kcal/mol):

isomer,ΔH relative to the lowest isomer listed (kcal/mol)
N#Cc1ncnc2ccccc12,0.0
N#Cc1ncc2ccccc2n1,0.8
N#Cc1cc2ncccc2cn1,1.8
C#Cc1ccnc2cnncc12,57.7